Relaxed molecules: calculated positions (Å); atoms in the order of the SMILES, hydrogens last

**CC(=O)O/C=C\[C@H]1C[C@H]1[Si](C)(C)C**

atom x y z
C1 3.399 0.100 -3.845
C2 1.919 -0.100 -3.744
O3 1.215 -0.599 -4.579
O4 1.462 0.378 -2.556
C5 0.101 0.288 -2.322
C6 -0.396 0.690 -1.155
C7 0.388 1.250 -0.043
C8 -0.276 2.159 0.949
C9 0.156 0.782 1.392
Si10 -1.029 -0.560 1.915
C11 -0.956 -0.650 3.781
C12 -0.492 -2.191 1.184
C13 -2.792 -0.182 1.411
H14 3.764 -0.370 -4.751
H15 3.617 1.166 -3.868
H16 3.891 -0.321 -2.971
H17 -0.478 -0.114 -3.136
H18 -1.467 0.604 -1.036
H19 1.415 1.479 -0.288
H20 0.282 3.013 1.304
H21 -1.335 2.334 0.818
H22 1.073 0.781 1.973
H23 -1.606 -1.438 4.166
H24 0.059 -0.859 4.125
H25 -1.272 0.293 4.232
H26 -0.481 -2.143 0.094
H27 -1.162 -3.000 1.482
H28 0.514 -2.453 1.515
H29 -3.101 0.807 1.750
H30 -2.946 -0.237 0.334
H31 -3.462 -0.912 1.872

Bonds of each atom but hydrogen, with their lengths:
C1: C2 1.497, H14 1.084, H15 1.088, H16 1.088
C2: C1 1.497, O3 1.201, O4 1.360
O3: C2 1.201
O4: C2 1.360, C5 1.384
C5: O4 1.384, C6 1.331, H17 1.077
C6: C5 1.331, C7 1.471, H18 1.081
C7: C6 1.471, C8 1.500, C9 1.527, H19 1.080
C8: C7 1.500, C9 1.510, H20 1.080, H21 1.081
C9: C7 1.527, C8 1.510, Si10 1.865, H22 1.086
Si10: C9 1.865, C11 1.870, C12 1.866, C13 1.872
C11: Si10 1.870, H23 1.092, H24 1.092, H25 1.092
C12: Si10 1.866, H26 1.091, H27 1.092, H28 1.091
C13: Si10 1.872, H29 1.090, H30 1.089, H31 1.093

Double bonds: C2=O3, C5=C6

Angles: C1–C2–O3 126°, C1–C2–O4 110°, O3–C2–O4 124°, C2–O4–C5 117°, O4–C5–C6 120°, C5–C6–C7 125°, C6–C7–C8 120°, C6–C7–C9 121°, C8–C7–C9 60°, C7–C8–C9 61°, C7–C9–C8 59°, C7–C9–Si10 125°, C8–C9–Si10 124°, C9–Si10–C11 107°, C9–Si10–C12 110°, C9–Si10–C13 112°, C11–Si10–C12 110°, C11–Si10–C13 108°, C12–Si10–C13 110°

**CC(=O)OC[C@H](CN)[N+](=O)[O-]**

atom x y z
C1 3.288 -1.159 -0.562
C2 1.810 -1.098 -0.783
O3 1.062 -2.037 -0.854
O4 1.393 0.186 -0.893
C5 -0.012 0.354 -1.078
C6 -0.770 0.193 0.222
C7 -2.272 0.387 0.026
N8 -3.075 0.371 1.230
N9 -0.270 1.222 1.192
O10 0.276 0.824 2.208
O11 -0.461 2.395 0.906
H12 3.803 -0.643 -1.370
H13 3.532 -0.647 0.367
H14 3.603 -2.194 -0.513
H15 -0.387 -0.372 -1.796
H16 -0.136 1.365 -1.458
H17 -0.547 -0.764 0.686
H18 -2.609 -0.412 -0.635
H19 -2.440 1.332 -0.489
H20 -2.917 -0.467 1.773
H21 -2.867 1.165 1.822

Bonds of each atom but hydrogen, with their lengths:
C1: C2 1.496, H12 1.088, H13 1.088, H14 1.083
C2: C1 1.496, O3 1.203, O4 1.354
O3: C2 1.203
O4: C2 1.354, C5 1.427
C5: O4 1.427, C6 1.513, H15 1.088, H16 1.087
C6: C5 1.513, C7 1.527, N9 1.500, H17 1.087
C7: C6 1.527, N8 1.447, H18 1.090, H19 1.089
N8: C7 1.447, H20 1.011, H21 1.012
N9: C6 1.500, O10 1.220, O11 1.222
O10: N9 1.220
O11: N9 1.222

Double bonds: C2=O3, N9=O10

Angles: C1–C2–O3 126°, C1–C2–O4 111°, O3–C2–O4 123°, C2–O4–C5 115°, O4–C5–C6 112°, C5–C6–C7 112°, C5–C6–N9 108°, C7–C6–N9 109°, C6–C7–N8 116°, C6–N9–O10 118°, C6–N9–O11 117°, O10–N9–O11 125°

**C=C[C@H](OC(=O)CBr)Oc1ccccc1**

atom x y z
C1 0.063 -3.630 1.167
C2 -0.021 -2.860 0.086
C3 -0.004 -1.374 0.179
O4 -1.328 -0.860 -0.110
C5 -2.103 -0.591 0.950
O6 -1.798 -0.789 2.098
C7 -3.411 0.012 0.519
Br8 -3.155 1.919 0.278
O9 0.834 -0.882 -0.807
C10 1.187 0.447 -0.750
C11 2.030 0.875 -1.772
C12 2.456 2.193 -1.807
C13 2.045 3.092 -0.826
C14 1.204 2.655 0.188
C15 0.765 1.333 0.235
H16 0.153 -3.197 2.153
H17 0.031 -4.707 1.092
H18 -0.126 -3.269 -0.910
H19 0.280 -1.039 1.175
H20 -3.744 -0.382 -0.435
H21 -4.152 -0.115 1.298
H22 2.335 0.162 -2.525
H23 3.109 2.519 -2.603
H24 2.376 4.119 -0.854
H25 0.872 3.343 0.952
H26 0.099 1.030 1.029

Bonds of each atom but hydrogen, with their lengths:
C1: C2 1.330, H16 1.081, H17 1.080
C2: C1 1.330, C3 1.489, H18 1.082
C3: C2 1.489, O4 1.449, O9 1.384, H19 1.089
O4: C3 1.449, C5 1.340
C5: O4 1.340, O6 1.204, C7 1.503
O6: C5 1.204
C7: C5 1.503, Br8 1.939, H20 1.085, H21 1.083
Br8: C7 1.939
O9: C3 1.384, C10 1.376
C10: O9 1.376, C11 1.392, C15 1.390
C11: C10 1.392, C12 1.386, H22 1.081
C12: C11 1.386, C13 1.393, H23 1.080
C13: C12 1.393, C14 1.388, H24 1.079
C14: C13 1.388, C15 1.394, H25 1.080
C15: C10 1.390, C14 1.394, H26 1.080

Double bonds: C1=C2, C5=O6
Aromatic bonds: C10:C11, C10:C15, C11:C12, C12:C13, C13:C14, C14:C15

Angles: C1–C2–C3 122°, C2–C3–O4 109°, C2–C3–O9 108°, O4–C3–O9 107°, C3–O4–C5 116°, O4–C5–O6 125°, O4–C5–C7 111°, O6–C5–C7 124°, C5–C7–Br8 108°, C3–O9–C10 118°, O9–C10–C11 115°, O9–C10–C15 125°, C11–C10–C15 121°, C10–C11–C12 120°, C11–C12–C13 120°, C12–C13–C14 119°, C13–C14–C15 121°, C10–C15–C14 119°

**O=C(Cc1ccc(Cl)cc1)OCCl**

atom x y z
O1 -1.710 -0.967 2.069
C2 -0.679 -1.179 1.495
C3 0.578 -0.361 1.606
C4 0.680 0.562 0.414
C5 -0.265 1.572 0.233
C6 -0.205 2.411 -0.871
C7 0.813 2.236 -1.799
Cl8 0.893 3.278 -3.179
C9 1.763 1.238 -1.641
C10 1.688 0.404 -0.531
O11 -0.511 -2.191 0.600
C12 -1.679 -2.901 0.271
Cl13 -2.600 -2.048 -0.986
H14 1.440 -1.025 1.638
H15 0.521 0.205 2.533
H16 -1.062 1.695 0.955
H17 -0.938 3.191 -1.016
H18 2.544 1.117 -2.376
H19 2.421 -0.383 -0.407
H20 -1.362 -3.850 -0.138
H21 -2.327 -3.005 1.133

Bonds of each atom but hydrogen, with their lengths:
O1: C2 1.199
C2: O1 1.199, C3 1.504, O11 1.361
C3: C2 1.504, C4 1.511, H14 1.089, H15 1.088
C4: C3 1.511, C5 1.395, C10 1.391
C5: C4 1.395, C6 1.388, H16 1.082
C6: C5 1.388, C7 1.389, H17 1.080
C7: C6 1.389, Cl8 1.731, C9 1.387
Cl8: C7 1.731
C9: C7 1.387, C10 1.390, H18 1.079
C10: C4 1.391, C9 1.390, H19 1.083
O11: C2 1.361, C12 1.406
C12: O11 1.406, Cl13 1.776, H20 1.081, H21 1.083
Cl13: C12 1.776

Double bond: O1=C2
Aromatic bonds: C4:C5, C4:C10, C5:C6, C6:C7, C7:C9, C9:C10

Angles: O1–C2–C3 126°, O1–C2–O11 124°, C3–C2–O11 110°, C2–C3–C4 109°, C3–C4–C5 120°, C3–C4–C10 121°, C5–C4–C10 119°, C4–C5–C6 121°, C5–C6–C7 119°, C6–C7–Cl8 119°, C6–C7–C9 121°, Cl8–C7–C9 119°, C7–C9–C10 119°, C4–C10–C9 121°, C2–O11–C12 115°, O11–C12–Cl13 111°

**CC(=O)O[C@H](C)CS**

atom x y z
C1 -2.267 1.306 -0.933
C2 -0.867 1.260 -0.399
O3 -0.160 2.215 -0.208
O4 -0.489 -0.011 -0.156
C5 0.842 -0.187 0.372
C6 1.848 -0.155 -0.760
C7 0.831 -1.524 1.082
S8 -0.259 -1.586 2.525
H9 -2.317 0.757 -1.872
H10 -2.946 0.825 -0.233
H11 -2.558 2.339 -1.090
H12 1.032 0.617 1.080
H13 1.639 -0.951 -1.474
H14 1.809 0.805 -1.270
H15 2.855 -0.294 -0.366
H16 0.570 -2.318 0.384
H17 1.830 -1.729 1.466
H18 -1.393 -1.372 1.851

Bonds of each atom but hydrogen, with their lengths:
C1: C2 1.499, H9 1.089, H10 1.087, H11 1.085
C2: C1 1.499, O3 1.203, O4 1.348
O3: C2 1.203
O4: C2 1.348, C5 1.443
C5: O4 1.443, C6 1.515, C7 1.514, H12 1.088
C6: C5 1.515, H13 1.090, H14 1.088, H15 1.090
C7: C5 1.514, S8 1.809, H16 1.089, H17 1.090
S8: C7 1.809, H18 1.336

Double bond: C2=O3

Angles: C1–C2–O3 126°, C1–C2–O4 111°, O3–C2–O4 124°, C2–O4–C5 116°, O4–C5–C6 110°, O4–C5–C7 106°, C6–C5–C7 112°, C5–C7–S8 114°

**CN(C)CC(=O)SCc1ccco1**

atom x y z
C1 -2.476 0.279 0.305
N2 -1.815 1.495 0.747
C3 -2.781 2.447 1.267
C4 -0.787 1.198 1.716
C5 0.484 0.678 1.072
O6 1.292 0.010 1.671
S7 0.691 1.212 -0.606
C8 2.302 0.418 -0.901
C9 2.179 -1.008 -1.269
C10 2.248 -2.162 -0.555
C11 1.992 -3.222 -1.484
C12 1.785 -2.628 -2.684
O13 1.895 -1.277 -2.575
H14 -1.743 -0.414 -0.106
H15 -3.008 -0.220 1.128
H16 -3.192 0.519 -0.478
H17 -3.519 2.665 0.498
H18 -3.311 2.067 2.154
H19 -2.276 3.373 1.534
H20 -0.503 2.117 2.233
H21 -1.093 0.469 2.479
H22 2.765 0.983 -1.706
H23 2.892 0.521 0.007
H24 2.440 -2.232 0.501
H25 1.970 -4.279 -1.284
H26 1.571 -3.004 -3.666

Bonds of each atom but hydrogen, with their lengths:
C1: N2 1.453, H14 1.089, H15 1.100, H16 1.088
N2: C1 1.453, C3 1.453, C4 1.444
C3: N2 1.453, H17 1.088, H18 1.101, H19 1.088
C4: N2 1.444, C5 1.517, H20 1.092, H21 1.099
C5: C4 1.517, O6 1.207, S7 1.773
O6: C5 1.207
S7: C5 1.773, C8 1.820
C8: S7 1.820, C9 1.478, H22 1.087, H23 1.088
C9: C8 1.478, C10 1.359, O13 1.363
C10: C9 1.359, C11 1.433, H24 1.076
C11: C10 1.433, C12 1.355, H25 1.076
C12: C11 1.355, O13 1.360, H26 1.073
O13: C9 1.363, C12 1.360

Double bond: C5=O6
Aromatic bonds: C9:C10, C9:O13, C10:C11, C11:C12, C12:O13

Angles: C1–N2–C3 111°, C1–N2–C4 111°, C3–N2–C4 112°, N2–C4–C5 112°, C4–C5–O6 123°, C4–C5–S7 113°, O6–C5–S7 124°, C5–S7–C8 97°, S7–C8–C9 113°, C8–C9–C10 133°, C8–C9–O13 117°, C10–C9–O13 110°, C9–C10–C11 106°, C10–C11–C12 106°, C11–C12–O13 111°, C9–O13–C12 107°

**C=C[C@H](O)S/C=C/c1ccc(N)cc1**

atom x y z
C1 -2.088 -1.905 -2.988
C2 -0.841 -2.151 -3.384
C3 0.126 -3.001 -2.628
O4 -0.529 -3.623 -1.554
S5 1.588 -2.039 -2.099
C6 0.822 -0.845 -1.076
C7 1.410 -0.388 0.038
C8 0.905 0.683 0.895
C9 1.506 0.906 2.137
C10 1.049 1.888 3.002
C11 -0.034 2.691 2.647
N12 -0.465 3.723 3.482
C13 -0.635 2.489 1.401
C14 -0.171 1.506 0.543
H15 -2.738 -1.277 -3.579
H16 -2.476 -2.339 -2.079
H17 -0.450 -1.718 -4.296
H18 0.570 -3.738 -3.307
H19 0.147 -3.962 -0.961
H20 -0.128 -0.464 -1.430
H21 2.342 -0.846 0.355
H22 2.347 0.290 2.432
H23 1.536 2.038 3.957
H24 -0.251 3.586 4.456
H25 -1.427 3.988 3.351
H26 -1.464 3.117 1.101
H27 -0.650 1.387 -0.419

Bonds of each atom but hydrogen, with their lengths:
C1: C2 1.331, H15 1.080, H16 1.079
C2: C1 1.331, C3 1.493, H17 1.083
C3: C2 1.493, O4 1.403, S5 1.828, H18 1.096
O4: C3 1.403, H19 0.961
S5: C3 1.828, C6 1.749
C6: S5 1.749, C7 1.340, H20 1.083
C7: C6 1.340, C8 1.462, H21 1.086
C8: C7 1.462, C9 1.398, C14 1.400
C9: C8 1.398, C10 1.386, H22 1.083
C10: C9 1.386, C11 1.394, H23 1.082
C11: C10 1.394, N12 1.396, C13 1.398
N12: C11 1.396, H24 1.007, H25 1.006
C13: C11 1.398, C14 1.385, H26 1.082
C14: C8 1.400, C13 1.385, H27 1.081

Double bonds: C1=C2, C6=C7
Aromatic bonds: C8:C9, C8:C14, C9:C10, C10:C11, C11:C13, C13:C14

Angles: C1–C2–C3 124°, C2–C3–O4 110°, C2–C3–S5 111°, O4–C3–S5 113°, C3–S5–C6 100°, S5–C6–C7 122°, C6–C7–C8 126°, C7–C8–C9 119°, C7–C8–C14 123°, C9–C8–C14 117°, C8–C9–C10 122°, C9–C10–C11 120°, C10–C11–N12 121°, C10–C11–C13 119°, N12–C11–C13 120°, C11–C13–C14 121°, C8–C14–C13 121°

**NC[C@H](CCl)CCC(=O)O**

atom x y z
N1 -1.902 0.059 -1.458
C2 -0.574 -0.529 -1.348
C3 0.476 0.533 -1.016
C4 1.842 -0.128 -1.089
Cl5 3.182 1.002 -0.731
C6 0.219 1.257 0.308
C7 0.394 0.416 1.570
C8 -0.766 -0.490 1.872
O9 -1.917 -0.287 1.574
O10 -0.391 -1.575 2.577
H11 -2.301 0.174 -0.534
H12 -2.515 -0.565 -1.963
H13 -0.317 -0.970 -2.313
H14 -0.518 -1.343 -0.612
H15 0.420 1.288 -1.803
H16 2.029 -0.512 -2.088
H17 1.937 -0.949 -0.381
H18 0.909 2.097 0.371
H19 -0.787 1.675 0.290
H20 1.313 -0.166 1.566
H21 0.464 1.080 2.435
H22 -1.199 -2.066 2.772

Bonds of each atom but hydrogen, with their lengths:
N1: C2 1.457, H11 1.013, H12 1.010
C2: N1 1.457, C3 1.530, H13 1.092, H14 1.099
C3: C2 1.530, C4 1.519, C6 1.531, H15 1.092
C4: C3 1.519, Cl5 1.789, H16 1.086, H17 1.088
Cl5: C4 1.789
C6: C3 1.531, C7 1.527, H18 1.089, H19 1.090
C7: C6 1.527, C8 1.503, H20 1.088, H21 1.093
C8: C7 1.503, O9 1.206, O10 1.347
O9: C8 1.206
O10: C8 1.347, H22 0.965

Double bond: C8=O9

Angles: N1–C2–C3 111°, C2–C3–C4 108°, C2–C3–C6 114°, C4–C3–C6 113°, C3–C4–Cl5 113°, C3–C6–C7 116°, C6–C7–C8 114°, C7–C8–O9 126°, C7–C8–O10 112°, O9–C8–O10 122°